Relaxed molecules: calculated positions (Å); atoms in the order of the SMILES, hydrogens last

# CC(=O)CN(C)/C=C\C(F)(F)F

Angles: C1–C2–O3 123°, C1–C2–C4 116°, O3–C2–C4 121°, C2–C4–N5 114°, C4–N5–C6 115°, C4–N5–C7 123°, C6–N5–C7 118°, N5–C7–C8 134°, C7–C8–C9 130°, C8–C9–F10 114°, C8–C9–F11 114°, C8–C9–F12 110°, F10–C9–F11 105°, F10–C9–F12 106°, F11–C9–F12 106°

C7=C8 Z: N5 and C9 on the same side

22
CC(=O)CN(C)/C=C\C(F)(F)F
C 1.398 -2.424 -0.206
C 0.972 -1.049 -0.642
O 1.727 -0.251 -1.145
C -0.503 -0.718 -0.427
N -0.846 0.642 -0.739
C -0.949 0.939 -2.158
C -0.618 1.677 0.112
C -0.276 1.754 1.417
C 0.032 0.685 2.391
F 1.050 -0.126 2.021
F -1.006 -0.148 2.640
F 0.380 1.215 3.567
H 0.711 -3.179 -0.588
H 2.407 -2.625 -0.551
H 1.366 -2.471 0.883
H -0.789 -0.970 0.591
H -1.083 -1.379 -1.077
H 0.019 0.866 -2.654
H -1.642 0.238 -2.621
H -1.344 1.944 -2.290
H -0.787 2.635 -0.364
H -0.221 2.744 1.840

# CN(C)[C@@H]1C[C@@H]1c1ccc(C(F)(F)F)cc1

Angles: C1–N2–C3 111°, C1–N2–C4 111°, C3–N2–C4 111°, N2–C4–C5 118°, N2–C4–C6 119°, C5–C4–C6 60°, C4–C5–C6 61°, C4–C6–C5 59°, C4–C6–C7 123°, C5–C6–C7 123°, C6–C7–C8 123°, C6–C7–C16 118°, C8–C7–C16 118°, C7–C8–C9 121°, C8–C9–C10 120°, C9–C10–C11 119°, C9–C10–C15 120°, C11–C10–C15 121°, C10–C11–F12 112°, C10–C11–F13 112°, C10–C11–F14 112°, F12–C11–F13 107°, F12–C11–F14 106°, F13–C11–F14 107°, C10–C15–C16 120°, C7–C16–C15 121°

30
CN(C)[C@@H]1C[C@@H]1c1ccc(C(F)(F)F)cc1
C 1.544 -0.869 1.815
N 1.371 0.561 1.625
C 1.842 1.301 2.784
C 2.042 1.000 0.444
C 1.513 2.210 -0.252
C 1.343 0.852 -0.893
C 0.024 0.191 -1.038
C -1.077 0.484 -0.225
C -2.282 -0.175 -0.404
C -2.412 -1.139 -1.401
C -3.723 -1.845 -1.559
F -4.745 -0.982 -1.652
F -3.758 -2.618 -2.648
F -3.991 -2.636 -0.507
C -1.333 -1.441 -2.217
C -0.126 -0.778 -2.031
H 0.988 -1.189 2.694
H 1.157 -1.400 0.947
H 2.600 -1.144 1.954
H 1.283 0.991 3.665
H 1.684 2.366 2.627
H 2.913 1.134 2.977
H 3.122 0.844 0.420
H 0.629 2.657 0.177
H 2.207 2.898 -0.711
H 2.014 0.649 -1.716
H -0.983 1.217 0.561
H -3.125 0.060 0.230
H -1.433 -2.183 -2.996
H 0.713 -1.013 -2.672

# [SiH3]/C=C/C=C/C=C/C1CCC1

Angles: Si1–C2–C3 123°, C2–C3–C4 124°, C3–C4–C5 123°, C4–C5–C6 124°, C5–C6–C7 124°, C6–C7–C8 125°, C7–C8–C9 119°, C7–C8–C11 119°, C9–C8–C11 87°, C8–C9–C10 88°, C9–C10–C11 88°, C8–C11–C10 88°

C2=C3 E: Si1 and C4 on opposite sides
C4=C5 E: C3 and C6 on opposite sides
C6=C7 E: C5 and C8 on opposite sides

27
[SiH3]/C=C/C=C/C=C/C1CCC1
Si -5.653 2.512 -0.882
C -3.908 2.088 -1.320
C -3.104 1.365 -0.515
C -1.732 1.022 -0.826
C -0.941 0.306 -0.003
C 0.433 -0.031 -0.305
C 1.229 -0.735 0.515
C 2.640 -1.084 0.231
C 3.094 -2.561 0.380
C 4.436 -2.049 0.943
C 3.727 -0.722 1.280
H -5.851 3.975 -0.838
H -6.601 1.966 -1.875
H -5.956 1.940 0.445
H -3.488 2.429 -2.263
H -3.483 1.005 0.437
H -1.338 1.372 -1.774
H -1.340 -0.041 0.944
H 0.827 0.316 -1.255
H 0.828 -1.080 1.466
H 2.934 -0.705 -0.750
H 3.103 -3.177 -0.516
H 2.508 -3.061 1.152
H 4.893 -2.605 1.757
H 5.170 -1.913 0.149
H 4.267 0.211 1.140
H 3.304 -0.745 2.284

# COC[C@@H](CC=O)CCC(=O)O

Angles: C1–O2–C3 111°, O2–C3–C4 109°, C3–C4–C5 111°, C3–C4–C8 112°, C5–C4–C8 110°, C4–C5–C6 115°, C5–C6–O7 125°, C4–C8–C9 113°, C8–C9–C10 112°, C9–C10–O11 126°, C9–C10–O12 111°, O11–C10–O12 122°

C4 [C@@H]: H18, C5, C8 clockwise seen from C3

26
COC[C@@H](CC=O)CCC(=O)O
C -1.494 2.688 0.005
O -0.531 1.685 0.230
C -0.358 0.870 -0.913
C 0.722 -0.159 -0.623
C 2.082 0.513 -0.488
C 2.670 1.017 -1.774
O 2.169 0.875 -2.864
C 0.427 -0.975 0.636
C -0.935 -1.645 0.612
C -1.134 -2.582 1.770
O -0.328 -2.835 2.626
O -2.365 -3.139 1.748
H -2.472 2.250 -0.221
H -1.201 3.334 -0.828
H -1.567 3.281 0.912
H -0.074 1.483 -1.775
H -1.304 0.376 -1.162
H 0.754 -0.827 -1.487
H 2.031 1.352 0.212
H 2.819 -0.177 -0.061
H 3.637 1.543 -1.674
H 0.492 -0.330 1.512
H 1.197 -1.739 0.752
H -1.743 -0.914 0.645
H -1.083 -2.223 -0.303
H -2.409 -3.722 2.516

# C=C[C@@H](C)C[C@H](C=C)OC(F)(F)F

Angles: C1–C2–C3 125°, C2–C3–C4 110°, C2–C3–C5 110°, C4–C3–C5 110°, C3–C5–C6 114°, C5–C6–C7 112°, C5–C6–O9 105°, C7–C6–O9 110°, C6–C7–C8 123°, C6–O9–C10 116°, O9–C10–F11 112°, O9–C10–F12 113°, O9–C10–F13 108°, F11–C10–F12 106°, F11–C10–F13 108°, F12–C10–F13 108°

C3 [C@@H]: H17, C4, C5 clockwise seen from C2
C6 [C@H]: H23, C7, O9 anticlockwise seen from C5

26
C=C[C@@H](C)C[C@H](C=C)OC(F)(F)F
C 0.221 -1.056 -2.578
C -0.718 -1.100 -1.635
C -1.273 0.092 -0.913
C -2.782 0.182 -1.121
C -0.958 0.007 0.583
C 0.516 0.152 0.910
C 0.809 -0.131 2.347
C 1.554 -1.157 2.750
O 0.846 1.539 0.608
C 2.068 1.761 0.118
F 2.254 1.180 -1.077
F 3.046 1.311 0.910
F 2.223 3.066 -0.035
H 0.664 -0.118 -2.884
H 0.571 -1.954 -3.066
H -1.139 -2.061 -1.348
H -0.803 0.993 -1.314
H -3.277 -0.706 -0.723
H -3.026 0.256 -2.180
H -3.193 1.053 -0.610
H -1.503 0.785 1.123
H -1.298 -0.955 0.974
H 1.109 -0.498 0.263
H 0.347 0.538 3.065
H 2.026 -1.819 2.035
H 1.714 -1.360 3.798

# CN(C)C(=N)CF

Angles: C1–N2–C3 115°, C1–N2–C4 116°, C3–N2–C4 120°, N2–C4–N5 121°, N2–C4–C6 115°, N5–C4–C6 124°, C4–C6–F7 110°

16
CN(C)C(=N)CF
C -1.817 -0.101 -0.646
N -0.613 0.041 0.150
C -0.413 1.358 0.720
C 0.476 -0.692 -0.265
N 0.371 -1.566 -1.190
C 1.763 -0.420 0.488
F 2.730 -1.318 0.093
H -2.005 -1.153 -0.831
H -1.725 0.400 -1.616
H -2.647 0.334 -0.095
H -0.148 2.107 -0.035
H 0.360 1.344 1.483
H -1.338 1.672 1.200
H 1.258 -2.051 -1.295
H 2.138 0.582 0.279
H 1.614 -0.535 1.561

# FC(F)(F)O/C=C/C=N/c1ccccc1

Angles: F1–C2–F3 109°, F1–C2–F4 107°, F1–C2–O5 112°, F3–C2–F4 109°, F3–C2–O5 108°, F4–C2–O5 112°, C2–O5–C6 116°, O5–C6–C7 120°, C6–C7–C8 120°, C7–C8–N9 121°, C8–N9–C10 118°, N9–C10–C11 117°, N9–C10–C15 123°, C11–C10–C15 120°, C10–C11–C12 120°, C11–C12–C13 120°, C12–C13–C14 120°, C13–C14–C15 120°, C10–C15–C14 120°

C6=C7 E: O5 and C8 on opposite sides
C8=N9 E: C7 and C10 on opposite sides

23
FC(F)(F)O/C=C/C=N/c1ccccc1
F 0.057 2.074 5.005
C 1.325 1.780 4.711
F 1.976 1.543 5.828
F 1.849 2.855 4.124
O 1.424 0.681 3.931
C 0.750 0.738 2.731
C 1.025 -0.148 1.773
C 0.289 -0.133 0.526
N 0.565 -0.968 -0.402
C -0.159 -0.889 -1.609
C -0.487 -2.089 -2.242
C -1.195 -2.077 -3.435
C -1.559 -0.870 -4.024
C -1.207 0.328 -3.411
C -0.510 0.323 -2.208
H -0.007 1.505 2.646
H 1.796 -0.893 1.907
H -0.515 0.603 0.424
H -0.184 -3.016 -1.778
H -1.456 -3.012 -3.912
H -2.097 -0.862 -4.960
H -1.468 1.270 -3.873
H -0.210 1.256 -1.751

# CN(CS)C(=O)C[N+](=O)[O-]

Angles: C1–N2–C3 116°, C1–N2–C5 124°, C3–N2–C5 116°, N2–C3–S4 114°, N2–C5–O6 123°, N2–C5–C7 117°, O6–C5–C7 120°, C5–C7–N8 112°, C7–N8–O9 117°, C7–N8–O10 117°, O9–N8–O10 126°

18
CN(CS)C(=O)C[N+](=O)[O-]
C 0.163 -1.494 0.311
N -0.071 -0.149 0.805
C -1.181 0.016 1.717
S -2.808 0.031 0.905
C 0.341 0.975 0.161
O -0.081 2.086 0.430
C 1.424 0.821 -0.893
N 0.921 0.110 -2.111
O 1.753 -0.452 -2.803
O -0.277 0.159 -2.332
H 1.118 -1.558 -0.204
H -0.632 -1.807 -0.367
H 0.201 -2.175 1.159
H -1.049 0.939 2.267
H -1.196 -0.826 2.405
H -2.630 1.226 0.329
H 2.301 0.277 -0.556
H 1.704 1.817 -1.223